Computed conformers (isolated molecules, atoms numbered as in the SMILES, hydrogens last, machine-learned potential, ±0.4 kJ/mol):

CC(=O)O[C@H](CF)c1ccc(C(F)(F)F)cc1

conformer	shape	energy above the lowest (kJ/mol)
1	C1-C2-O4-C5 -178°; C2-O4-C5-C6 -160°; O4-C5-C6-F7 66°; O4-C5-C8-C9 -137°; C10-C11-C12-F13 153°	0.0
2	C1-C2-O4-C5 -175°; C2-O4-C5-C6 -157°; O4-C5-C6-F7 -65°; O4-C5-C8-C9 -135°; C10-C11-C12-F13 -100°	2.6
3	C1-C2-O4-C5 -175°; C2-O4-C5-C6 -156°; O4-C5-C6-F7 -65°; O4-C5-C8-C9 -135°; C10-C11-C12-F13 -14°	2.7
4	C1-C2-O4-C5 179°; C2-O4-C5-C6 -81°; O4-C5-C6-F7 -62°; O4-C5-C8-C9 -140°; C10-C11-C12-F13 53°	3.0

C[C@H]1CCC[C@H](C[C@H](C)P(C)C)CO1

conformer	shape	energy above the lowest (kJ/mol)
1	C5-C6-C7-C8 53°; C6-C7-C8-C9 -179°; C7-C8-P10-C11 75°	0.0
2	C5-C6-C7-C8 173°; C6-C7-C8-C9 -54°; C7-C8-P10-C11 82°	1.1
3	C5-C6-C7-C8 172°; C6-C7-C8-C9 -58°; C7-C8-P10-C11 -55°	2.6
4	C5-C6-C7-C8 63°; C6-C7-C8-C9 45°; C7-C8-P10-C11 -166°	6.0
5	C5-C6-C7-C8 60°; C6-C7-C8-C9 -101°; C7-C8-P10-C11 -54°	6.7

C[C@H]1CCC[C@H](C[C@@H](C)P(C)C)CO1

conformer	shape	energy above the lowest (kJ/mol)
1	C5-C6-C7-C8 61°; C6-C7-C8-C9 55°; C7-C8-P10-C11 68°	0.0
2	C5-C6-C7-C8 56°; C6-C7-C8-C9 57°; C7-C8-P10-C11 67°	1.2
3	C5-C6-C7-C8 66°; C6-C7-C8-C9 59°; C7-C8-P10-C11 178°	3.5
4	C5-C6-C7-C8 -180°; C6-C7-C8-C9 176°; C7-C8-P10-C11 -73°	4.1
5	C5-C6-C7-C8 61°; C6-C7-C8-C9 58°; C7-C8-P10-C11 54°	4.7

C[C@H]1CCC[C@@H](C[C@@H](C)P(C)C)CO1

conformer	shape	energy above the lowest (kJ/mol)
1	C5-C6-C7-C8 -174°; C6-C7-C8-C9 57°; C7-C8-P10-C11 67°	0.0
2	C5-C6-C7-C8 -164°; C6-C7-C8-C9 82°; C7-C8-P10-C11 77°	0.1
3	C5-C6-C7-C8 -56°; C6-C7-C8-C9 -180°; C7-C8-P10-C11 -167°	3.0
4	C5-C6-C7-C8 -170°; C6-C7-C8-C9 76°; C7-C8-P10-C11 -41°	3.5
5	C5-C6-C7-C8 -61°; C6-C7-C8-C9 171°; C7-C8-P10-C11 178°	5.7

CC(=O)N[C@H](CO)c1ccccc1

conformer	shape	energy above the lowest (kJ/mol)
1	C1-C2-N4-C5 -171°; C2-N4-C5-C6 -66°; N4-C5-C6-O7 84°; C5-C6-O7-H21 -46°; N4-C5-C8-C9 -126°; hydrogen bond O7-H···O3 1.81 Å	0.0
2	C1-C2-N4-C5 -179°; C2-N4-C5-C6 -156°; N4-C5-C6-O7 -57°; C5-C6-O7-H21 -65°; N4-C5-C8-C9 -156°	1.7
3	C1-C2-N4-C5 -173°; C2-N4-C5-C6 -80°; N4-C5-C6-O7 177°; C5-C6-O7-H21 62°; N4-C5-C8-C9 -121°	8.7
4	C1-C2-N4-C5 -175°; C2-N4-C5-C6 -146°; N4-C5-C6-O7 -51°; C5-C6-O7-H21 171°; N4-C5-C8-C9 -93°	9.2

CSCSCP(C)C

conformer	shape	energy above the lowest (kJ/mol)
1	C1-S2-C3-S4 63°; S2-C3-S4-C5 64°; C3-S4-C5-P6 -154°; S4-C5-P6-C7 56°	0.0
2	C1-S2-C3-S4 -63°; S2-C3-S4-C5 -63°; C3-S4-C5-P6 156°; S4-C5-P6-C7 -76°	2.4
3	C1-S2-C3-S4 64°; S2-C3-S4-C5 63°; C3-S4-C5-P6 178°; S4-C5-P6-C7 -178°	3.2
4	C1-S2-C3-S4 -73°; S2-C3-S4-C5 161°; C3-S4-C5-P6 -73°; S4-C5-P6-C7 -75°	5.7
5	C1-S2-C3-S4 -72°; S2-C3-S4-C5 173°; C3-S4-C5-P6 69°; S4-C5-P6-C7 74°	7.3